# Geometry (computed, gas phase, Å, at the energy minimum)

19
C7H8O4
H 1.4292 2.3905 -0.4374
C -0.2158 -2.0037 -1.4619
O -1.8981 1.4514 -0.5028
H -2.0734 -3.1374 -1.0236
H -0.5528 -1.4552 -2.3455
H 2.6666 3.1994 1.5197
O 0.3728 -0.0050 -0.3768
C -0.4018 -1.1022 -0.2741
C -1.1931 1.6348 0.4523
C 1.9183 2.4265 1.6114
C 1.2457 1.9872 0.5507
O -1.1302 -1.3208 0.6575
H 0.8367 -2.2412 -1.6009
H 0.1608 0.4882 1.6288
H -1.4666 2.3360 1.2586
C -1.0259 -3.2693 -1.3325
H 1.7394 2.0190 2.5973
C 0.1609 0.9634 0.6461
O -0.5730 -4.3616 -1.5668
SMILES: C=C[C@@H](C=O)OC(=O)CC=O